Bonds broken and formed, computed (isolated molecules, 298.15 K, bond dissociation enthalpies in kJ/mol, ±2 kJ/mol):

CC(=O)OC=CC=O + chloromethane (CCl) → CC(=O)OC=C(C)C=O + hydrogen chloride (Cl)
Broken: C-H in CC(=O)OC=CC=O 482.7, C-Cl in chloromethane (CCl) 349.7
Formed: C-C in CC(=O)OC=C(C)C=O 451.3, H-Cl in hydrogen chloride (Cl) 431.1
ΔH = 832.4 - 882.4 = -50.0 kJ/mol

COc1ccc(C=CC=O)cc1 + bromine (BrBr) → COc1ccc(C=CBr)cc1 + O=CBr
Broken: C-C in COc1ccc(C=CC=O)cc1 414.4, Br-Br in bromine (BrBr) 192.5
Formed: C-Br in COc1ccc(C=CBr)cc1 334.8, C-Br in O=CBr 283.1
ΔH = 606.9 - 617.9 = -11.0 kJ/mol